Computed proton affinities (gas phase, 298.15 K, from a machine-learned potential, ±1.8 kJ/mol)

CC(C)COC(=O)O:

ion formed,atom,proton affinity (kJ/mol)
CC(C)COC(O)=[OH+],O,819
CC(C)C[OH+]C(=O)O,O,737
CC(C)COC(=O)[OH2+],O,713

CCOC(=O)O:

ion formed,atom,proton affinity (kJ/mol)
CCOC(O)=[OH+],O,813
CC[OH+]C(=O)O,O,724
CCOC(=O)[OH2+],O,707